# Computed reaction enthalpies from bond strengths (isolated molecules, 298.15 K, bond dissociation enthalpies in kJ/mol, from a machine-learned potential, ±2 kJ/mol)

C#Cc1cccc2cc(CN)[nH]c12 + OO → NCO + C#Cc1cccc2cc(O)[nH]c12
Broken: C-C in C#Cc1cccc2cc(CN)[nH]c12 439, O-O in OO 210
Formed: C-O in NCO 387, C-O in C#Cc1cccc2cc(O)[nH]c12 491
ΔH = 649 - 878 = -229 kJ/mol

CCc1nccc(NC(C)=O)n1 + F → CC(=O)Nc1ccnc(F)n1 + CC
Broken: C-C in CCc1nccc(NC(C)=O)n1 425, F-H in F 570
Formed: C-F in CC(=O)Nc1ccnc(F)n1 542, C-H in CC 423
ΔH = 995 - 965 = 30 kJ/mol